A molecule relaxed and distorted, computed positions (Å). Atoms in the order of the SMILES, hydrogens last

**NCCC(=O)CB(O)O**

3.828 eV higher:
N1: at (1.378, -0.916, -0.315)
C2: at (1.630, 0.144, -1.176)
C3: at (0.826, 1.300, -0.560)
C4: at (-0.670, 1.012, -0.220)
O5: at (-1.428, 1.222, -1.157)
C6: at (-1.073, 0.497, 0.913)
B7: at (-1.440, -1.050, 0.705)
O8: at (-1.980, -1.326, -0.401)
O9: at (-1.376, -1.877, 1.757)
H10: at (2.056, -0.907, 0.522)
H11: at (1.460, -1.980, -0.764)
H12: at (2.510, 0.302, -1.499)
H13: at (1.024, -0.059, -2.004)
H14: at (1.015, 2.158, -1.187)
H15: at (1.358, 1.638, 0.403)
H16: at (-1.939, 1.003, 1.255)
H17: at (-0.281, 0.566, 1.804)
H18: at (-2.225, -0.783, -0.936)
H19: at (-1.011, -1.625, 2.539)

Relaxed:
N1: at (1.345, -1.005, -0.246)
C2: at (1.518, 0.137, -1.145)
C3: at (0.894, 1.382, -0.516)
C4: at (-0.580, 1.113, -0.306)
O5: at (-1.353, 1.236, -1.242)
C6: at (-1.049, 0.563, 1.004)
B7: at (-1.471, -0.969, 0.805)
O8: at (-2.111, -1.366, -0.319)
O9: at (-1.311, -1.905, 1.782)
H10: at (2.046, -0.996, 0.483)
H11: at (1.449, -1.878, -0.742)
H12: at (2.560, 0.341, -1.403)
H13: at (0.985, -0.079, -2.071)
H14: at (0.998, 2.228, -1.194)
H15: at (1.390, 1.613, 0.427)
H16: at (-1.957, 1.100, 1.291)
H17: at (-0.305, 0.687, 1.788)
H18: at (-2.207, -0.632, -0.936)
H19: at (-0.843, -1.566, 2.544)